Computed bond strengths (isolated molecules, 298.15 K, some bonds left out, ±0.5 kcal/mol):

**CS(=O)(=O)C(N)C(=O)NCO**

{"bond": "C-S", "radicals_formed": "C[S](=O)=O + N[CH]C(=O)NCO", "bond_dissociation_enthalpy_kcal_per_mol": 58.3}
{"bond": "C-S", "radicals_formed": "methyl radical ([CH3]) + NC(C(=O)NCO)[S](=O)=O", "bond_dissociation_enthalpy_kcal_per_mol": 71.4}
{"bond": "C-C", "radicals_formed": "CS(=O)(=O)[CH]N + O=[C]NCO", "bond_dissociation_enthalpy_kcal_per_mol": 80.2}
{"bond": "C-H", "radicals_formed": "CS(=O)(=O)[C](N)C(=O)NCO + hydrogen atom ([H])", "bond_dissociation_enthalpy_kcal_per_mol": 86.9}
{"bond": "C-N", "radicals_formed": "CS(=O)(=O)[CH]C(=O)NCO + amino radical ([NH2])", "bond_dissociation_enthalpy_kcal_per_mol": 88.1}
{"bond": "C-O", "radicals_formed": "[CH2]NC(=O)C(N)S(C)(=O)=O + hydroxyl radical ([OH])", "bond_dissociation_enthalpy_kcal_per_mol": 92.1}
{"bond": "C-H", "radicals_formed": "CS(=O)(=O)C(N)C(=O)N[CH]O + hydrogen atom ([H])", "bond_dissociation_enthalpy_kcal_per_mol": 92.2}
{"bond": "C-N", "radicals_formed": "CS(=O)(=O)C(N)C([NH])=O + [CH2]O", "bond_dissociation_enthalpy_kcal_per_mol": 100.7}
{"bond": "N-H", "radicals_formed": "CS(=O)(=O)C([NH])C(=O)NCO + hydrogen atom ([H])", "bond_dissociation_enthalpy_kcal_per_mol": 102.7}
{"bond": "C-N", "radicals_formed": "CS(=O)(=O)C(N)[C]=O + [NH]CO", "bond_dissociation_enthalpy_kcal_per_mol": 103.1}
{"bond": "C-H", "radicals_formed": "[CH2]S(=O)(=O)C(N)C(=O)NCO + hydrogen atom ([H])", "bond_dissociation_enthalpy_kcal_per_mol": 104.2}
{"bond": "O-H", "radicals_formed": "CS(=O)(=O)C(N)C(=O)NC[O] + hydrogen atom ([H])", "bond_dissociation_enthalpy_kcal_per_mol": 108.1}
{"bond": "N-H", "radicals_formed": "CS(=O)(=O)C(N)C(=O)[N]CO + hydrogen atom ([H])", "bond_dissociation_enthalpy_kcal_per_mol": 112.2}

**CS(=O)(=O)CNC(=O)C(N)Br**

{"bond": "C-Br", "radicals_formed": "CS(=O)(=O)CNC(=O)[CH]N + bromine atom ([Br])", "bond_dissociation_enthalpy_kcal_per_mol": 59.1}
{"bond": "C-S", "radicals_formed": "C[S](=O)=O + [CH2]NC(=O)C(N)Br", "bond_dissociation_enthalpy_kcal_per_mol": 66.4}
{"bond": "C-S", "radicals_formed": "methyl radical ([CH3]) + NC(Br)C(=O)NC[S](=O)=O", "bond_dissociation_enthalpy_kcal_per_mol": 73.7}
{"bond": "C-N", "radicals_formed": "CS(=O)(=O)CNC(=O)[CH]Br + amino radical ([NH2])", "bond_dissociation_enthalpy_kcal_per_mol": 85.8}
{"bond": "C-H", "radicals_formed": "CS(=O)(=O)CNC(=O)[C](N)Br + hydrogen atom ([H])", "bond_dissociation_enthalpy_kcal_per_mol": 86.1}
{"bond": "C-C", "radicals_formed": "CS(=O)(=O)CN[C]=O + N[CH]Br", "bond_dissociation_enthalpy_kcal_per_mol": 86.9}
{"bond": "C-H", "radicals_formed": "CS(=O)(=O)[CH]NC(=O)C(N)Br + hydrogen atom ([H])", "bond_dissociation_enthalpy_kcal_per_mol": 94.5}
{"bond": "C-N", "radicals_formed": "[CH2]S(C)(=O)=O + [NH]C(=O)C(N)Br", "bond_dissociation_enthalpy_kcal_per_mol": 100.7}
{"bond": "C-N", "radicals_formed": "CS(=O)(=O)C[NH] + NC(Br)[C]=O", "bond_dissociation_enthalpy_kcal_per_mol": 101.7}
{"bond": "N-H", "radicals_formed": "CS(=O)(=O)CNC(=O)C([NH])Br + hydrogen atom ([H])", "bond_dissociation_enthalpy_kcal_per_mol": 104.2}
{"bond": "C-H", "radicals_formed": "[CH2]S(=O)(=O)CNC(=O)C(N)Br + hydrogen atom ([H])", "bond_dissociation_enthalpy_kcal_per_mol": 104.9}
{"bond": "N-H", "radicals_formed": "CS(=O)(=O)C[N]C(=O)C(N)Br + hydrogen atom ([H])", "bond_dissociation_enthalpy_kcal_per_mol": 111.5}

**CS(=O)(=O)CNC(=O)C(N)C(=O)O**

{"bond": "C-S", "radicals_formed": "C[S](=O)=O + [CH2]NC(=O)C(N)C(=O)O", "bond_dissociation_enthalpy_kcal_per_mol": 64.1}
{"bond": "C-S", "radicals_formed": "methyl radical ([CH3]) + NC(C(=O)O)C(=O)NC[S](=O)=O", "bond_dissociation_enthalpy_kcal_per_mol": 72.6}
{"bond": "C-C", "radicals_formed": "CS(=O)(=O)CN[C]=O + N[CH]C(=O)O", "bond_dissociation_enthalpy_kcal_per_mol": 72.7}
{"bond": "C-H", "radicals_formed": "CS(=O)(=O)CNC(=O)[C](N)C(=O)O + hydrogen atom ([H])", "bond_dissociation_enthalpy_kcal_per_mol": 73.7}
{"bond": "C-C", "radicals_formed": "CS(=O)(=O)CNC(=O)[CH]N + O=[C]O", "bond_dissociation_enthalpy_kcal_per_mol": 79.9}
{"bond": "C-N", "radicals_formed": "CS(=O)(=O)CNC(=O)[CH]C(=O)O + amino radical ([NH2])", "bond_dissociation_enthalpy_kcal_per_mol": 83.8}
{"bond": "C-H", "radicals_formed": "CS(=O)(=O)[CH]NC(=O)C(N)C(=O)O + hydrogen atom ([H])", "bond_dissociation_enthalpy_kcal_per_mol": 94.3}
{"bond": "C-N", "radicals_formed": "[CH2]S(C)(=O)=O + [NH]C(=O)C(N)C(=O)O", "bond_dissociation_enthalpy_kcal_per_mol": 101.0}
{"bond": "N-H", "radicals_formed": "CS(=O)(=O)CNC(=O)C([NH])C(=O)O + hydrogen atom ([H])", "bond_dissociation_enthalpy_kcal_per_mol": 102.1}
{"bond": "C-N", "radicals_formed": "CS(=O)(=O)C[NH] + NC([C]=O)C(=O)O", "bond_dissociation_enthalpy_kcal_per_mol": 103.7}
{"bond": "C-H", "radicals_formed": "[CH2]S(=O)(=O)CNC(=O)C(N)C(=O)O + hydrogen atom ([H])", "bond_dissociation_enthalpy_kcal_per_mol": 104.3}
{"bond": "C-O", "radicals_formed": "CS(=O)(=O)CNC(=O)C(N)[C]=O + hydroxyl radical ([OH])", "bond_dissociation_enthalpy_kcal_per_mol": 113.0}
{"bond": "N-H", "radicals_formed": "CS(=O)(=O)C[N]C(=O)C(N)C(=O)O + hydrogen atom ([H])", "bond_dissociation_enthalpy_kcal_per_mol": 114.2}

**CS(=O)(=O)CNC(=O)C(N)C(F)(F)F**

{"bond": "C-S", "radicals_formed": "C[S](=O)=O + [CH2]NC(=O)C(N)C(F)(F)F", "bond_dissociation_enthalpy_kcal_per_mol": 65.8}
{"bond": "C-S", "radicals_formed": "methyl radical ([CH3]) + NC(C(=O)NC[S](=O)=O)C(F)(F)F", "bond_dissociation_enthalpy_kcal_per_mol": 72.6}
{"bond": "C-C", "radicals_formed": "CS(=O)(=O)CN[C]=O + N[CH]C(F)(F)F", "bond_dissociation_enthalpy_kcal_per_mol": 80.4}
{"bond": "C-C", "radicals_formed": "CS(=O)(=O)CNC(=O)[CH]N + F[C](F)F", "bond_dissociation_enthalpy_kcal_per_mol": 82.9}
{"bond": "C-N", "radicals_formed": "CS(=O)(=O)CNC(=O)[CH]C(F)(F)F + amino radical ([NH2])", "bond_dissociation_enthalpy_kcal_per_mol": 87.7}
{"bond": "C-H", "radicals_formed": "CS(=O)(=O)CNC(=O)[C](N)C(F)(F)F + hydrogen atom ([H])", "bond_dissociation_enthalpy_kcal_per_mol": 87.9}
{"bond": "C-H", "radicals_formed": "CS(=O)(=O)[CH]NC(=O)C(N)C(F)(F)F + hydrogen atom ([H])", "bond_dissociation_enthalpy_kcal_per_mol": 94.3}
{"bond": "C-N", "radicals_formed": "CS(=O)(=O)C[NH] + NC([C]=O)C(F)(F)F", "bond_dissociation_enthalpy_kcal_per_mol": 100.8}
{"bond": "C-N", "radicals_formed": "[CH2]S(C)(=O)=O + [NH]C(=O)C(N)C(F)(F)F", "bond_dissociation_enthalpy_kcal_per_mol": 101.9}
{"bond": "C-H", "radicals_formed": "[CH2]S(=O)(=O)CNC(=O)C(N)C(F)(F)F + hydrogen atom ([H])", "bond_dissociation_enthalpy_kcal_per_mol": 104.4}
{"bond": "N-H", "radicals_formed": "CS(=O)(=O)CNC(=O)C([NH])C(F)(F)F + hydrogen atom ([H])", "bond_dissociation_enthalpy_kcal_per_mol": 104.5}
{"bond": "N-H", "radicals_formed": "CS(=O)(=O)C[N]C(=O)C(N)C(F)(F)F + hydrogen atom ([H])", "bond_dissociation_enthalpy_kcal_per_mol": 112.8}
{"bond": "C-F", "radicals_formed": "CS(=O)(=O)CNC(=O)C(N)[C](F)F + fluorine atom ([F])", "bond_dissociation_enthalpy_kcal_per_mol": 125.7}

**CS(=O)(=O)CNC(=O)C(N)C(N)=O**

{"bond": "C-S", "radicals_formed": "C[S](=O)=O + [CH2]NC(=O)C(N)C(N)=O", "bond_dissociation_enthalpy_kcal_per_mol": 64.4}
{"bond": "C-S", "radicals_formed": "methyl radical ([CH3]) + NC(=O)C(N)C(=O)NC[S](=O)=O", "bond_dissociation_enthalpy_kcal_per_mol": 72.0}
{"bond": "C-C", "radicals_formed": "CS(=O)(=O)CN[C]=O + N[CH]C(N)=O", "bond_dissociation_enthalpy_kcal_per_mol": 77.3}
{"bond": "C-C", "radicals_formed": "CS(=O)(=O)CNC(=O)[CH]N + N[C]=O", "bond_dissociation_enthalpy_kcal_per_mol": 77.9}
{"bond": "C-H", "radicals_formed": "CS(=O)(=O)CNC(=O)[C](N)C(N)=O + hydrogen atom ([H])", "bond_dissociation_enthalpy_kcal_per_mol": 79.0}
{"bond": "C-N", "radicals_formed": "CS(=O)(=O)CNC(=O)[CH]C(N)=O + amino radical ([NH2])", "bond_dissociation_enthalpy_kcal_per_mol": 83.9}
{"bond": "C-H", "radicals_formed": "CS(=O)(=O)[CH]NC(=O)C(N)C(N)=O + hydrogen atom ([H])", "bond_dissociation_enthalpy_kcal_per_mol": 93.4}
{"bond": "C-N", "radicals_formed": "[CH2]S(C)(=O)=O + [NH]C(=O)C(N)C(N)=O", "bond_dissociation_enthalpy_kcal_per_mol": 100.9}
{"bond": "N-H", "radicals_formed": "CS(=O)(=O)CNC(=O)C([NH])C(N)=O + hydrogen atom ([H])", "bond_dissociation_enthalpy_kcal_per_mol": 101.9}
{"bond": "C-H", "radicals_formed": "[CH2]S(=O)(=O)CNC(=O)C(N)C(N)=O + hydrogen atom ([H])", "bond_dissociation_enthalpy_kcal_per_mol": 104.7}
{"bond": "C-N", "radicals_formed": "CS(=O)(=O)C[NH] + NC(=O)C(N)[C]=O", "bond_dissociation_enthalpy_kcal_per_mol": 105.1}
{"bond": "C-N", "radicals_formed": "CS(=O)(=O)CNC(=O)C(N)[C]=O + amino radical ([NH2])", "bond_dissociation_enthalpy_kcal_per_mol": 105.8}
{"bond": "N-H", "radicals_formed": "CS(=O)(=O)C[N]C(=O)C(N)C(N)=O + hydrogen atom ([H])", "bond_dissociation_enthalpy_kcal_per_mol": 113.2}
{"bond": "N-H", "radicals_formed": "CS(=O)(=O)CNC(=O)C(N)C([NH])=O + hydrogen atom ([H])", "bond_dissociation_enthalpy_kcal_per_mol": 114.6}

**CS(=O)(=O)CNC(=O)C(N)C=O**

{"bond": "C-S", "radicals_formed": "C[S](=O)=O + [CH2]NC(=O)C(N)C=O", "bond_dissociation_enthalpy_kcal_per_mol": 64.9}
{"bond": "C-C", "radicals_formed": "CS(=O)(=O)CN[C]=O + N[CH]C=O", "bond_dissociation_enthalpy_kcal_per_mol": 67.5}
{"bond": "C-C", "radicals_formed": "CS(=O)(=O)CNC(=O)[CH]N + formyl radical ([CH]=O)", "bond_dissociation_enthalpy_kcal_per_mol": 70.9}
{"bond": "C-S", "radicals_formed": "methyl radical ([CH3]) + NC(C=O)C(=O)NC[S](=O)=O", "bond_dissociation_enthalpy_kcal_per_mol": 72.1}
{"bond": "C-H", "radicals_formed": "CS(=O)(=O)CNC(=O)[C](N)C=O + hydrogen atom ([H])", "bond_dissociation_enthalpy_kcal_per_mol": 76.3}
{"bond": "C-N", "radicals_formed": "CS(=O)(=O)CNC(=O)[CH]C=O + amino radical ([NH2])", "bond_dissociation_enthalpy_kcal_per_mol": 80.0}
{"bond": "C-H", "radicals_formed": "CS(=O)(=O)CNC(=O)C(N)[C]=O + hydrogen atom ([H])", "bond_dissociation_enthalpy_kcal_per_mol": 93.3}
{"bond": "C-H", "radicals_formed": "CS(=O)(=O)[CH]NC(=O)C(N)C=O + hydrogen atom ([H])", "bond_dissociation_enthalpy_kcal_per_mol": 93.4}
{"bond": "C-N", "radicals_formed": "CS(=O)(=O)C[NH] + NC([C]=O)C=O", "bond_dissociation_enthalpy_kcal_per_mol": 102.6}
{"bond": "N-H", "radicals_formed": "CS(=O)(=O)CNC(=O)C([NH])C=O + hydrogen atom ([H])", "bond_dissociation_enthalpy_kcal_per_mol": 102.8}
{"bond": "C-H", "radicals_formed": "[CH2]S(=O)(=O)CNC(=O)C(N)C=O + hydrogen atom ([H])", "bond_dissociation_enthalpy_kcal_per_mol": 104.1}
{"bond": "C-N", "radicals_formed": "[CH2]S(C)(=O)=O + [NH]C(=O)C(N)C=O", "bond_dissociation_enthalpy_kcal_per_mol": 104.1}
{"bond": "N-H", "radicals_formed": "CS(=O)(=O)C[N]C(=O)C(N)C=O + hydrogen atom ([H])", "bond_dissociation_enthalpy_kcal_per_mol": 112.0}

**CS(=O)(=O)CNC(=O)C(N)CN**

{"bond": "C-S", "radicals_formed": "C[S](=O)=O + [CH2]NC(=O)C(N)CN", "bond_dissociation_enthalpy_kcal_per_mol": 64.7}
{"bond": "C-S", "radicals_formed": "methyl radical ([CH3]) + NCC(N)C(=O)NC[S](=O)=O", "bond_dissociation_enthalpy_kcal_per_mol": 71.1}
{"bond": "C-C", "radicals_formed": "CS(=O)(=O)CNC(=O)[CH]N + [CH2]N", "bond_dissociation_enthalpy_kcal_per_mol": 71.7}
{"bond": "C-H", "radicals_formed": "CS(=O)(=O)CNC(=O)[C](N)CN + hydrogen atom ([H])", "bond_dissociation_enthalpy_kcal_per_mol": 81.2}
{"bond": "C-N", "radicals_formed": "CS(=O)(=O)CNC(=O)[CH]CN + amino radical ([NH2])", "bond_dissociation_enthalpy_kcal_per_mol": 83.2}
{"bond": "C-C", "radicals_formed": "CS(=O)(=O)CN[C]=O + N[CH]CN", "bond_dissociation_enthalpy_kcal_per_mol": 85.1}
{"bond": "C-N", "radicals_formed": "[CH2]C(N)C(=O)NCS(C)(=O)=O + amino radical ([NH2])", "bond_dissociation_enthalpy_kcal_per_mol": 88.2}
{"bond": "C-H", "radicals_formed": "CS(=O)(=O)CNC(=O)C(N)[CH]N + hydrogen atom ([H])", "bond_dissociation_enthalpy_kcal_per_mol": 92.2}
{"bond": "C-H", "radicals_formed": "CS(=O)(=O)[CH]NC(=O)C(N)CN + hydrogen atom ([H])", "bond_dissociation_enthalpy_kcal_per_mol": 92.4}
{"bond": "N-H", "radicals_formed": "CS(=O)(=O)CNC(=O)C(N)C[NH] + hydrogen atom ([H])", "bond_dissociation_enthalpy_kcal_per_mol": 100.2}
{"bond": "C-N", "radicals_formed": "CS(=O)(=O)C[NH] + NCC(N)[C]=O", "bond_dissociation_enthalpy_kcal_per_mol": 100.4}
{"bond": "N-H", "radicals_formed": "CS(=O)(=O)CNC(=O)C([NH])CN + hydrogen atom ([H])", "bond_dissociation_enthalpy_kcal_per_mol": 100.7}
{"bond": "C-N", "radicals_formed": "[CH2]S(C)(=O)=O + [NH]C(=O)C(N)CN", "bond_dissociation_enthalpy_kcal_per_mol": 102.6}
{"bond": "C-H", "radicals_formed": "[CH2]S(=O)(=O)CNC(=O)C(N)CN + hydrogen atom ([H])", "bond_dissociation_enthalpy_kcal_per_mol": 104.2}
{"bond": "N-H", "radicals_formed": "CS(=O)(=O)C[N]C(=O)C(N)CN + hydrogen atom ([H])", "bond_dissociation_enthalpy_kcal_per_mol": 112.5}

**CS(=O)(=O)CNC(=O)C(N)Cl**

{"bond": "C-S", "radicals_formed": "C[S](=O)=O + [CH2]NC(=O)C(N)Cl", "bond_dissociation_enthalpy_kcal_per_mol": 65.3}
{"bond": "C-Cl", "radicals_formed": "CS(=O)(=O)CNC(=O)[CH]N + chlorine atom ([Cl])", "bond_dissociation_enthalpy_kcal_per_mol": 71.1}
{"bond": "C-S", "radicals_formed": "methyl radical ([CH3]) + NC(Cl)C(=O)NC[S](=O)=O", "bond_dissociation_enthalpy_kcal_per_mol": 72.9}
{"bond": "C-N", "radicals_formed": "CS(=O)(=O)CNC(=O)[CH]Cl + amino radical ([NH2])", "bond_dissociation_enthalpy_kcal_per_mol": 82.8}
{"bond": "C-H", "radicals_formed": "CS(=O)(=O)CNC(=O)[C](N)Cl + hydrogen atom ([H])", "bond_dissociation_enthalpy_kcal_per_mol": 83.1}
{"bond": "C-C", "radicals_formed": "CS(=O)(=O)CN[C]=O + N[CH]Cl", "bond_dissociation_enthalpy_kcal_per_mol": 83.8}
{"bond": "C-H", "radicals_formed": "CS(=O)(=O)[CH]NC(=O)C(N)Cl + hydrogen atom ([H])", "bond_dissociation_enthalpy_kcal_per_mol": 93.8}
{"bond": "C-N", "radicals_formed": "[CH2]S(C)(=O)=O + [NH]C(=O)C(N)Cl", "bond_dissociation_enthalpy_kcal_per_mol": 99.9}
{"bond": "C-N", "radicals_formed": "CS(=O)(=O)C[NH] + NC(Cl)[C]=O", "bond_dissociation_enthalpy_kcal_per_mol": 100.2}
{"bond": "C-H", "radicals_formed": "[CH2]S(=O)(=O)CNC(=O)C(N)Cl + hydrogen atom ([H])", "bond_dissociation_enthalpy_kcal_per_mol": 104.4}
{"bond": "N-H", "radicals_formed": "CS(=O)(=O)CNC(=O)C([NH])Cl + hydrogen atom ([H])", "bond_dissociation_enthalpy_kcal_per_mol": 104.5}
{"bond": "N-H", "radicals_formed": "CS(=O)(=O)C[N]C(=O)C(N)Cl + hydrogen atom ([H])", "bond_dissociation_enthalpy_kcal_per_mol": 110.8}